Calculated torsional energies (gas phase, the rest relaxed at each angle, atoms numbered as in the SMILES, hydrogens last, ±0.1 kcal/mol):

**C#C[C@@H]1CCC=C1C(C)=O**

C6-C7-C8-C9 angle (degrees): torsional energy (kcal/mol)
- 0: 0.0
- 30: 1.6
- 60: 4.9
- 90: 6.8
- 120: 5.0
- 150: 2.2
- 180: 1.1
- 210: 1.7
- 240: 3.9
- 270: 5.2
- 300: 3.4
- 330: 0.9

**C=C[C@@H](F)[S@@](C)=O**

C1-C2-C3-F4 angle (degrees): torsional energy (kcal/mol)
- 0: 0.0
- 30: 1.3
- 60: 3.8
- 90: 3.6
- 120: 1.9
- 150: 0.8
- 180: 1.3
- 210: 2.9
- 240: 4.8
- 270: 7.3
- 300: 5.9
- 330: 1.6

**C=CCC1=NCCO1**

C1-C2-C3-C4 angle (degrees): torsional energy (kcal/mol)
- 0: 0.8
- 30: 1.1
- 60: 1.7
- 90: 0.8
- 120: 0.0
- 150: 0.8
- 180: 2.0
- 210: 0.8
- 240: 0.0
- 270: 0.8
- 300: 1.7
- 330: 1.1